**Effects of one substituent (calculated, isolated molecules, 298.15 K, ±2 kJ/mol)**

Bond dissociation enthalpy

substituent	molecule	product	bond dissociation enthalpy (kJ/mol)
phenyl	CC(=O)OCC(=O)OCc1ccccc1	CC(=O)OCC(=O)O[CH]c1ccccc1 + [H]	363.8
formyl	CC(=O)OCC(=O)OCC=O	CC(=O)OCC(=O)O[CH]C=O + [H]	375.4
acetyl	CC(=O)COC(=O)COC(C)=O	CC(=O)[CH]OC(=O)COC(C)=O + [H]	381.0
carboxy	CC(=O)OCC(=O)OCC(=O)O	CC(=O)OCC(=O)O[CH]C(=O)O + [H]	393.7
carbamoyl	CC(=O)OCC(=O)OCC(N)=O	CC(=O)OCC(=O)O[CH]C(N)=O + [H]	401.6
cyclopropyl	CC(=O)OCC(=O)OCC1CC1	CC(=O)OCC(=O)O[CH]C1CC1 + [H]	405.1
amino	CC(=O)OCC(=O)OCN	CC(=O)OCC(=O)O[CH]N + [H]	405.7
chloro	CC(=O)OCC(=O)OCCl	CC(=O)OCC(=O)O[CH]Cl + [H]	407.1
mercapto	CC(=O)OCC(=O)OCS	CC(=O)OCC(=O)O[CH]S + [H]	407.5
methoxy	COCOC(=O)COC(C)=O	CO[CH]OC(=O)COC(C)=O + [H]	411.4
ethyl	CCCOC(=O)COC(C)=O	CC[CH]OC(=O)COC(C)=O + [H]	413.3
isopropyl	CC(=O)OCC(=O)OCC(C)C	CC(=O)OCC(=O)O[CH]C(C)C + [H]	413.4
tert-butyl	CC(=O)OCC(=O)OCC(C)(C)C	CC(=O)OCC(=O)O[CH]C(C)(C)C + [H]	416.1
aminomethyl	CC(=O)OCC(=O)OCCN	CC(=O)OCC(=O)O[CH]CN + [H]	416.9
benzyl	CC(=O)OCC(=O)OCCc1ccccc1	CC(=O)OCC(=O)O[CH]Cc1ccccc1 + [H]	417.0
H	COC(=O)COC(C)=O	[CH2]OC(=O)COC(C)=O + [H]	418.0
acetamido	CC(=O)NCOC(=O)COC(C)=O	CC(=O)N[CH]OC(=O)COC(C)=O + [H]	419.1
nitro	CC(=O)OCC(=O)OC[N+](=O)[O-]	CC(=O)OCC(=O)O[CH][N+](=O)[O-] + [H]	419.4
trifluoromethyl	CC(=O)OCC(=O)OCC(F)(F)F	CC(=O)OCC(=O)O[CH]C(F)(F)F + [H]	420.0
acetoxy	CC(=O)OCOC(=O)COC(C)=O	CC(=O)O[CH]OC(=O)COC(C)=O + [H]	420.1

substituent	molecule	product	bond dissociation enthalpy (kJ/mol)
dimethylamino	CSc1ccc(N(C)C)nn1	CSc1c[c]c(N(C)C)nn1 + [H]	456.0
vinyl	C=Cc1ccc(SC)nn1	C=Cc1[c]cc(SC)nn1 + [H]	462.3
methyl	CSc1ccc(C)nn1	CSc1c[c]c(C)nn1 + [H]	463.8
amino	CSc1ccc(N)nn1	CSc1c[c]c(N)nn1 + [H]	463.9
ethyl	CCc1ccc(SC)nn1	CCc1[c]cc(SC)nn1 + [H]	463.9
cyclopropyl	CSc1ccc(C2CC2)nn1	CSc1c[c]c(C2CC2)nn1 + [H]	465.4
aminomethyl	CSc1ccc(CN)nn1	CSc1c[c]c(CN)nn1 + [H]	465.9
hydroxymethyl	CSc1ccc(CO)nn1	CSc1c[c]c(CO)nn1 + [H]	467.2
mercapto	CSc1ccc(S)nn1	CSc1c[c]c(S)nn1 + [H]	467.4
methylthio	CSc1ccc(SC)nn1	CSc1[c]cc(SC)nn1 + [H]	467.7
ethynyl	C#Cc1ccc(SC)nn1	C#Cc1[c]cc(SC)nn1 + [H]	469.9
bromo	CSc1ccc(Br)nn1	CSc1c[c]c(Br)nn1 + [H]	471.9
acetoxy	CSc1ccc(OC(C)=O)nn1	CSc1c[c]c(OC(C)=O)nn1 + [H]	472.0
trifluoromethyl	CSc1ccc(C(F)(F)F)nn1	CSc1c[c]c(C(F)(F)F)nn1 + [H]	472.3
cyano	CSc1ccc(C#N)nn1	CSc1c[c]c(C#N)nn1 + [H]	472.9
fluoro	CSc1ccc(F)nn1	CSc1c[c]c(F)nn1 + [H]	474.2
methoxycarbonyl	COC(=O)c1ccc(SC)nn1	COC(=O)c1[c]cc(SC)nn1 + [H]	475.6
formyl	CSc1ccc(C=O)nn1	CSc1c[c]c(C=O)nn1 + [H]	476.4
acetyl	CSc1ccc(C(C)=O)nn1	CSc1c[c]c(C(C)=O)nn1 + [H]	476.7
methylsulfonyl	CSc1ccc(S(C)(=O)=O)nn1	CSc1c[c]c(S(C)(=O)=O)nn1 + [H]	478.6

Deprotonation enthalpy

substituent	molecule	product	deprotonation enthalpy (kJ/mol)
carboxy	NCCNC(=O)NCC(=O)O	NCCNC(=O)[N-]CC(=O)O	1423.3
methylsulfonyl	CS(=O)(=O)CNC(=O)NCCN	CS(=O)(=O)C[N-]C(=O)NCCN	1437.9
nitro	NCCNC(=O)NC[N+](=O)[O-]	NCCNC(=O)[N-]C[N+](=O)[O-]	1442.6
trifluoromethyl	NCCNC(=O)NCC(F)(F)F	NCCNC(=O)[N-]CC(F)(F)F	1454.3
acetyl	CC(=O)CNC(=O)NCCN	CC(=O)C[N-]C(=O)NCCN	1465.4
formyl	NCCNC(=O)NCC=O	NCCNC(=O)[N-]CC=O	1467.9
acetoxy	CC(=O)OCNC(=O)NCCN	CC(=O)OC[N-]C(=O)NCCN	1468.3
hydroxymethyl	NCCNC(=O)NCCO	NCCNC(=O)[N-]CCO	1473.0
hydroxy	NCCNC(=O)NCO	NCCNC(=O)[N-]CO	1475.9
acetamido	CC(=O)NCNC(=O)NCCN	CC(=O)NC[N-]C(=O)NCCN	1476.4
ethynyl	C#CCNC(=O)NCCN	C#CC[N-]C(=O)NCCN	1478.7
methylthio	CSCNC(=O)NCCN	CSC[N-]C(=O)NCCN	1480.0
benzyl	NCCNC(=O)NCCc1ccccc1	NCCNC(=O)[N-]CCc1ccccc1	1485.6
methoxy	COCNC(=O)NCCN	COC[N-]C(=O)NCCN	1487.7
tert-butyl	CC(C)(C)CNC(=O)NCCN	CC(C)(C)C[N-]C(=O)NCCN	1490.0
vinyl	C=CCNC(=O)NCCN	C=CC[N-]C(=O)NCCN	1491.7
isopropyl	CC(C)CNC(=O)NCCN	CC(C)C[N-]C(=O)NCCN	1492.2
cyclopropyl	NCCNC(=O)NCC1CC1	NCCNC(=O)[N-]CC1CC1	1493.8
ethyl	CCCNC(=O)NCCN	CCC[N-]C(=O)NCCN	1494.4
methyl	CCNC(=O)NCCN	CC[N-]C(=O)NCCN	1496.8